# Electron affinities of radicals (computed, gas phase, 298.15 K, ±0.02 eV)

radical,anion,electron affinity (eV)
Cc1nc(C[O])no1,Cc1nc(C[O-])no1,2.244
C[N]C1CCOC1,C[N-]C1CCOC1,1.003
COC([NH])NC(=O)c1nnsc1OC#N,COC([NH-])NC(=O)c1nnsc1OC#N,2.344
COC(N)[N]C(=O)c1nnsc1OC#N,COC(N)[N-]C(=O)c1nnsc1OC#N,3.815
[CH2]C(=O)OCCl,[CH2-]C(=O)OCCl,2.255
CCc1cc([NH])on1,CCc1cc([NH-])on1,2.031
CC(C)[CH]C(=O)C=CCC#N,CC(C)[CH-]C(=O)C=CCC#N,2.360
CC(C)CC(=O)C=C[CH]C#N,CC(C)CC(=O)C=C[CH-]C#N,2.661
CC(C)(C)COC(=O)COP([O])(=O)O,CC(C)(C)COC(=O)COP(=O)([O-])O,4.509
O=C1OC(O)C[C]1O,O=C1OC(O)C[C-]1O,1.484
[O]C1CC(O)OC1=O,O=C1OC(O)CC1[O-],3.248
N#C[CH]C=NCC(=O)O,N#C[CH-]C=NCC(=O)O,3.283
N#CCC=N[CH]C(=O)O,N#CCC=N[CH-]C(=O)O,2.625
N#CCC=NCC([O])=O,N#CCC=NCC(=O)[O-],4.023